Proton affinities (calculated, gas phase, 298.15 K, ±0.6 kcal/mol):

**CCC1CCC(OC(C)=O)C(OC)C1**

| ion formed | atom | proton affinity (kcal/mol) |
| --- | --- | --- |
| CCC1CCC(OC(C)=O)C([OH+]C)C1 | O | 216.5 |
| CCC1CCC(OC(C)=[OH+])C(OC)C1 | O | 210.2 |
| CCC1CCC([OH+]C(C)=O)C(OC)C1 | O | 195.3 |

**CCC1CCC(OC)C(O)C1**

| ion formed | atom | proton affinity (kcal/mol) |
| --- | --- | --- |
| CCC1CCC([OH+]C)C(O)C1 | O | 205.0 |
| CCC1CCC(OC)C([OH2+])C1 | O | 202.5 |